Proton affinities, computed (gas phase, 298.15 K, from a machine-learned potential, ±0.02 eV):

**CSc1ccccc1N**

ion formed	atom	proton affinity (eV)
CSc1ccccc1[NH3+]	N	9.273
C[SH+]c1ccccc1N	S	8.822

**CSc1ccccc1S**

ion formed	atom	proton affinity (eV)
C[SH+]c1ccccc1S	S	8.755

**Cc1ccccc1C#N**

ion formed	atom	proton affinity (eV)
Cc1ccccc1C#[NH+]	N	8.489

**Cc1ccccc1C=O**

ion formed	atom	proton affinity (eV)
Cc1ccccc1C=[OH+]	O	8.768

**Cc1ccccc1CO**

ion formed	atom	proton affinity (eV)
Cc1ccccc1C[OH2+]	O	8.331

**Cc1ccccc1N**

ion formed	atom	proton affinity (eV)
Cc1ccccc1[NH3+]	N	9.186

**Cc1ccccc1S**

ion formed	atom	proton affinity (eV)
Cc1ccccc1[SH2+]	S	8.292

**Fc1ccccc1S**

ion formed	atom	proton affinity (eV)
Fc1ccccc1[SH2+]	S	8.066